# Calculated heats of reaction (gas phase, 298.15 K, ±0.017 to 0.04 eV)

reaction,ΔH (eV),Gibbs energy of reaction (eV),log10 K
OCCC#CCCO ⇌ O=CCC#CCCO + hydrogen ([H][H]),0.765,0.383,-6.5
OCCC#CCCO + hydrogen ([H][H]) ⇌ OCCC=CCCO,-1.707,-1.288,21.8
CN(C)C(CBr)CCS(C)(=O)=O + hydrogen chloride (Cl) ⇌ CN(C)C(CCl)CCS(C)(=O)=O + hydrogen bromide (Br),0.144,0.138,-2.3
CN(C)C(CBr)CCS(C)(=O)=O ⇌ C=C(CCS(C)(=O)=O)N(C)C + hydrogen bromide (Br),0.452,-0.034,0.6
C=C(C)O + hydrogen bromide (Br) ⇌ CC(C)(O)Br,-0.753,-0.283,4.8
C=C(C)O + hydrogen chloride (Cl) ⇌ CC(C)(O)Cl,-0.705,-0.235,4.0
COC(Cc1ccccc1)(OC)c1ccccc1 + chlorine (ClCl) ⇌ COC(Cc1ccccc1Cl)(OC)c1ccccc1 + hydrogen chloride (Cl),-1.266,-1.227,20.7
COC(Cc1ccccc1)(OC)c1ccccc1 + chlorine (ClCl) ⇌ COC(Cc1cccc(Cl)c1)(OC)c1ccccc1 + hydrogen chloride (Cl),-1.297,-1.265,21.4
CC(=O)ON1CCC(C(C)C)C1 + chlorine (ClCl) ⇌ CC(=O)ON1CCC(C(C)C)C1Cl + hydrogen chloride (Cl),-1.469,-1.428,24.1
CC(=O)ON1CCC(C(C)C)C1 + chlorine (ClCl) ⇌ CC(=O)ON1CCC(C(C)(C)Cl)C1 + hydrogen chloride (Cl),-1.465,-1.404,23.7
N#Cc1ccc2ccc(C(N)=O)nc2c1 + methane (C) ⇌ Cc1ccc2ccc(C#N)cc2n1 + formamide (NC=O),0.426,0.291,-4.9
N#Cc1ccc2ccc(C(N)=O)nc2c1 + chlorine (ClCl) ⇌ N#Cc1ccc2c(Cl)cc(C(N)=O)nc2c1 + hydrogen chloride (Cl),-1.234,-1.211,20.5